**Computed geometry (gas phase, Å, at the energy minimum)**

30
C11H18O
H -1.210 -1.750 0.032
C -1.124 -0.665 -0.092
H -2.392 1.893 0.251
H 4.347 0.476 -0.040
C -0.108 -0.413 -1.211
C 1.798 -0.508 0.472
H 2.691 -1.082 0.732
H -0.503 0.992 1.146
H -4.523 -0.614 -0.795
O 3.100 1.382 1.424
C -3.535 -0.977 -0.549
H -0.005 0.662 -1.376
C -2.660 1.334 -0.646
C 2.237 0.928 0.376
H -3.419 -2.042 -0.394
H 0.635 -1.771 1.759
C 0.763 -0.699 1.583
H -1.310 -0.290 2.026
H 3.869 2.219 -0.373
C -2.496 -0.145 -0.436
H 1.149 -2.103 -0.803
C 1.252 -1.016 -0.865
H 1.144 -0.265 2.509
H 1.482 1.659 0.104
H -3.691 1.573 -0.900
H 1.971 -0.811 -1.662
C -0.593 -0.094 1.227
C 3.628 1.275 0.098
H -2.020 1.692 -1.453
H -0.478 -0.841 -2.144

Structure: C=C(C)[C@H]1CC[C@@H]([C@@H]2CO2)CC1